Deprotonation enthalpies, computed (gas phase, 298.15 K, from a machine-learned potential, ±2 kJ/mol)

CSN1CC(S)CC1=O:

ion formed: atom, deprotonation enthalpy (kJ/mol)
CSN1CC([S-])CC1=O: S, 1420.7
CSN1CC(S)[CH-]C1=O: C, 1495.2

CSN1CC([N+](=O)[O-])CC1=O:

CSN1C[C-]([N+](=O)[O-])CC1=O: C, 1430.8
CSN1CC([N+](=O)[O-])[CH-]C1=O: C, 1460.7

CSN1CCCC1=O:

CSN1CC[CH-]C1=O: C, 1542.7

N#CC1CC(=O)N(C#N)C1:

N#CC1[CH-]C(=O)N(C#N)C1: C, 1426.7
N#C[C-]1CC(=O)N(C#N)C1: C, 1459.1

N#CC1CC(=O)N(CN)C1:

N#CC1[CH-]C(=O)N(CN)C1: C, 1495.0
N#C[C-]1CC(=O)N(CN)C1: C, 1515.4

N#CC1CC(=O)N(CO)C1:

N#CC1[CH-]C(=O)N(CO)C1: C, 1478.2
N#CC1CC(=O)N(C[O-])C1: O, 1481.6
N#C[C-]1CC(=O)N(CO)C1: C, 1509.4

N#CC1CC(=O)N(F)C1:

N#CC1[CH-]C(=O)N(F)C1: C, 1448.8
N#C[C-]1CC(=O)N(F)C1: C, 1480.1

N#CC1CC(=O)N(N)C1:

N#CC1[CH-]C(=O)N(N)C1: C, 1492.3
N#C[C-]1CC(=O)N(N)C1: C, 1514.7
N#CC1CC(=O)N([NH-])C1: N, 1524.3

N#CC1CC(=O)N([N+](=O)[O-])C1:

N#CC1[CH-]C(=O)N([N+](=O)[O-])C1: C, 1416.9
N#C[C-]1CC(=O)N([N+](=O)[O-])C1: C, 1463.8

N#CC1CC(=O)N(c2ccccc2)C1:

N#CC1[CH-]C(=O)N(c2ccccc2)C1: C, 1480.0
N#C[C-]1CC(=O)N(c2ccccc2)C1: C, 1504.2

N#CC1CNC(=O)C1:

N#CC1C[N-]C(=O)C1: N, 1456.1
N#CC1[CH-]C(=O)NC1: C, 1510.2
N#C[C-]1CNC(=O)C1: C, 1522.1